# Bond strengths (computed, isolated molecules, 298.15 K, some bonds left out, ±0.5 kcal/mol)

## CSC1NC1P(C)CF

bond,radicals formed,bond dissociation enthalpy (kcal/mol)
C-S,[CH3] (methyl radical) + CP(CF)C1NC1[S],70.6
C-S,C[S] + CP(CF)C1[CH]N1,80.2
C-P,CSC1[CH]N1 + C[P]CF,79.6
C-P,CSC1NC1[P]CF + [CH3] (methyl radical),76.8
C-P,C[P]C1NC1SC + [CH2]F,72.2
C-F,[CH2]P(C)C1NC1SC + [F] (fluorine atom),105.4
C-H,[CH2]SC1NC1P(C)CF + [H] (hydrogen atom),95.4
C-H,CS[C]1NC1P(C)CF + [H] (hydrogen atom),99.0
N-H,CSC1[N]C1P(C)CF + [H] (hydrogen atom),94.0
C-H,CSC1N[C]1P(C)CF + [H] (hydrogen atom),98.9
C-H,[CH2]P(CF)C1NC1SC + [H] (hydrogen atom),99.8
C-H,CSC1NC1P(C)[CH]F + [H] (hydrogen atom),97.5

## CSC1NCCC1CN

bond,radicals formed,bond dissociation enthalpy (kcal/mol)
C-S,[CH3] (methyl radical) + NCC1CCNC1[S],73.4
C-S,C[S] + NCC1[CH]NCC1,67.1
C-C,CSC1[CH]CCN1 + [CH2]N,80.0
C-N,[CH2]C1CCNC1SC + [NH2] (amino radical),86.6
C-H,[CH2]SC1NCCC1CN + [H] (hydrogen atom),93.9
C-H,CS[C]1NCCC1CN + [H] (hydrogen atom),87.3
N-H,CSC1[N]CCC1CN + [H] (hydrogen atom),92.3
C-H,CSC1N[CH]CC1CN + [H] (hydrogen atom),91.5
C-H,CSC1NC[CH]C1CN + [H] (hydrogen atom),97.8
C-H,CSC1NCC[C]1CN + [H] (hydrogen atom),94.8
C-H,CSC1NCCC1[CH]N + [H] (hydrogen atom),91.5
N-H,CSC1NCCC1C[NH] + [H] (hydrogen atom),100.5

## CSC1NCCC1Cl

bond,radicals formed,bond dissociation enthalpy (kcal/mol)
C-S,[CH3] (methyl radical) + [S]C1NCCC1Cl,73.5
C-S,C[S] + ClC1[CH]NCC1,62.1
C-Cl,CSC1[CH]CCN1 + [Cl] (chlorine atom),82.9
C-H,[CH2]SC1NCCC1Cl + [H] (hydrogen atom),94.7
C-H,CS[C]1NCCC1Cl + [H] (hydrogen atom),84.8
N-H,CSC1[N]CCC1Cl + [H] (hydrogen atom),94.7
C-H,CSC1N[CH]CC1Cl + [H] (hydrogen atom),92.5
C-H,CSC1NC[CH]C1Cl + [H] (hydrogen atom),96.7
C-H,CSC1NCC[C]1Cl + [H] (hydrogen atom),96.3

## CSC1NCCC1N

bond,radicals formed,bond dissociation enthalpy (kcal/mol)
C-S,[CH3] (methyl radical) + NC1CCNC1[S],72.8
C-S,C[S] + NC1[CH]NCC1,67.1
C-N,CSC1[CH]CCN1 + [NH2] (amino radical),84.1
C-H,[CH2]SC1NCCC1N + [H] (hydrogen atom),93.6
C-H,CS[C]1NCCC1N + [H] (hydrogen atom),87.1
N-H,CSC1[N]CCC1N + [H] (hydrogen atom),92.9
C-H,CSC1N[CH]CC1N + [H] (hydrogen atom),90.7
C-H,CSC1NC[CH]C1N + [H] (hydrogen atom),97.7
C-H,CSC1NCC[C]1N + [H] (hydrogen atom),89.1
N-H,CSC1NCCC1[NH] + [H] (hydrogen atom),100.5

## CSC1NCCCS1

bond,radicals formed,bond dissociation enthalpy (kcal/mol)
C-S,[CH3] (methyl radical) + [S]C1NCCCS1,71.2
C-S,C[S] + [CH]1NCCCS1,62.8
C-H,[CH2]SC1NCCCS1 + [H] (hydrogen atom),94.9
C-H,CS[C]1NCCCS1 + [H] (hydrogen atom),84.7
N-H,CSC1[N]CCCS1 + [H] (hydrogen atom),94.3
C-H,CSC1NC[CH]CS1 + [H] (hydrogen atom),98.0
C-H,CSC1NCC[CH]S1 + [H] (hydrogen atom),91.9

## CSC1SCCCS1

bond,radicals formed,bond dissociation enthalpy (kcal/mol)
C-S,C[S] + [CH]1SCCCS1,60.9
C-H,[CH2]SC1SCCCS1 + [H] (hydrogen atom),93.4
C-H,CS[C]1SCCCS1 + [H] (hydrogen atom),85.0
C-H,CSC1S[CH]CCS1 + [H] (hydrogen atom),93.3
C-H,CSC1SC[CH]CS1 + [H] (hydrogen atom),96.8